Electron affinities of radicals (computed, gas phase, 298.15 K, ±2 kJ/mol):

radical: anion | electron affinity (kJ/mol)
CS(=O)(=O)C1CC[N]N1: CS(=O)(=O)C1CC[N-]N1 | 76
CS(=O)(=O)[C]1CCNN1: CS(=O)(=O)[C-]1CCNN1 | 159
CS(=O)(=O)C1CC[N]C1CCO: CS(=O)(=O)C1CC[N-]C1CCO | 174
CS(=O)(=O)C1CCNCC(CCC2CCc3sncc3[N]2)C1: CS(=O)(=O)C1CCNCC(CCC2CCc3sncc3[N-]2)C1 | 191
CS(=O)(=O)[C]1CCCc2scc(C(F)F)c21: CS(=O)(=O)[C-]1CCCc2scc(C(F)F)c21 | 209
CS(=O)(=O)[C]1CCNC1CCO: CS(=O)(=O)[C-]1CCNC1CCO | 212
CS(=O)(=O)[C]1CCNCC(CCC2CCc3sncc3N2)C1: CS(=O)(=O)[C-]1CCNCC(CCC2CCc3sncc3N2)C1 | 214
[CH2]S(=O)(=O)C1CCNN1: [CH2-]S(=O)(=O)C1CCNN1 | 235
CS(=O)(=O)C1CCNC1CC[O]: CS(=O)(=O)C1CCNC1CC[O-] | 242
[CH2]S(=O)(=O)C1CCNC1CCO: [CH2-]S(=O)(=O)C1CCNC1CCO | 251
[CH2]S(=O)(=O)C1CCCc2scc(C(F)F)c21: [CH2-]S(=O)(=O)C1CCCc2scc(C(F)F)c21 | 253
[CH2]S(=O)(=O)C1CCNCC(CCC2CCc3sncc3N2)C1: [CH2-]S(=O)(=O)C1CCNCC(CCC2CCc3sncc3N2)C1 | 260